Computed geometry (gas phase, Å, at the energy minimum):

CCO[C@@H]1C[C@H](C(F)F)SC[C@H]1C=O, C9H14F2O2S

Rotational constants (GHz): 0.646, 0.564, 0.374

28
CCO[C@@H]1C[C@H](C(F)F)SC[C@H]1C=O C9H14F2O2S
H 1.507 -0.146 1.348
H -1.810 -1.102 -1.061
H -1.354 3.920 1.189
S 1.357 -2.380 0.441
H -0.788 -3.157 -0.049
O 1.590 -0.482 -3.124
H -0.760 -0.842 1.925
H 2.965 -0.680 0.518
C -1.248 2.841 1.295
F -2.453 -1.631 1.244
C -0.710 2.240 0.020
C -0.731 -1.232 -0.988
C 1.431 0.096 -0.793
C -0.423 -2.156 0.188
H 1.800 1.127 -0.719
H 3.114 -0.868 -1.874
H -0.389 -1.719 -1.900
C -0.094 0.147 -0.922
H -0.347 0.676 -1.844
C 2.093 -0.474 -2.028
H -1.364 2.469 -0.827
H -0.575 2.640 2.126
O -0.644 0.835 0.193
F -0.987 -2.768 2.386
H -2.222 2.416 1.528
H 0.282 2.646 -0.207
C -1.118 -1.766 1.479
C 1.877 -0.648 0.456

CCO[C@@H]1C[C@@](C(N)N)([N+](=O)[O-])[C@@H]1C, C8H17N3O3

Rotational constants (GHz): 1.084, 0.468, 0.434

31
CCO[C@@H]1C[C@@](C(N)N)([N+](=O)[O-])[C@@H]1C C8H17N3O3
H 0.864 2.705 -2.062
C -0.702 -0.618 -1.282
H -0.116 3.258 -0.879
N 0.157 2.431 -1.392
H -0.963 -1.321 4.404
C -1.198 -0.813 3.470
O 1.333 -0.847 -3.217
C -1.984 0.182 -1.309
N 1.998 1.697 0.131
H -0.647 -1.284 -2.141
H 0.514 -1.590 2.417
H -2.041 0.792 -2.207
H -2.070 0.836 -0.445
H -0.818 0.206 3.526
H -0.628 -2.508 -0.059
H 2.677 1.911 -0.588
N 1.476 0.086 -2.448
H 1.648 -1.875 -0.809
H -0.948 -2.570 2.241
C -0.574 -1.542 2.306
O 2.256 1.014 -2.638
O -0.912 -0.846 1.119
H -2.831 -0.504 -1.293
H 1.931 2.499 0.743
H 1.708 -0.802 0.624
C 0.702 1.434 -0.480
C 0.689 0.063 -1.157
C -0.361 -1.448 -0.029
C 1.129 -1.103 -0.244
H -0.008 1.329 0.341
H -2.279 -0.772 3.358

CCO[C@@H]1C[C@@](C)(S(=O)(=O)CB(O)O)NC[C@H]1F, C9H19BFNO5S

Rotational constants (GHz): 0.592, 0.253, 0.237

37
CCO[C@@H]1C[C@@](C)(S(=O)(=O)CB(O)O)NC[C@H]1F C9H19BFNO5S
O 1.559 -3.654 -0.412
C 0.961 0.110 0.187
O -1.476 1.745 0.231
H -2.855 2.787 -1.770
F -2.508 -1.152 1.903
H -1.289 -2.353 -0.292
C 1.375 1.218 -0.768
C -1.867 -0.579 0.808
H -2.855 2.840 1.293
C 0.255 0.639 1.447
C -2.923 3.306 -0.815
C -2.765 2.333 0.327
N 0.188 -0.903 -0.517
H -0.339 -2.030 1.149
H 1.783 0.802 -1.689
O 2.053 -1.803 1.669
H 1.345 -3.529 -2.803
C -1.243 0.761 1.226
H -2.144 4.064 -0.778
H 2.126 1.854 -0.305
H -1.720 1.063 2.164
H 3.991 -2.008 -0.353
H 1.706 -3.435 0.516
B 2.060 -2.686 -1.222
H -3.892 3.799 -0.758
H -2.632 -0.387 0.054
H 0.673 1.603 1.729
H -0.209 -0.507 -1.359
C -0.827 -1.562 0.295
C 3.054 -1.560 -0.694
O 1.877 -2.765 -2.571
H 0.413 -0.049 2.280
H -3.540 1.561 0.286
S 2.466 -0.754 0.758
H 3.295 -0.806 -1.439
H 0.498 1.816 -1.006
O 3.408 0.223 1.228

CCO[C@@H]1C[C@](C)(S(=O)(=O)CB(O)O)NC[C@@H]1F, C9H19BFNO5S

Rotational constants (GHz): 0.494, 0.319, 0.301

37
CCO[C@@H]1C[C@](C)(S(=O)(=O)CB(O)O)NC[C@@H]1F C9H19BFNO5S
H 2.178 -1.126 0.367
H 0.165 1.140 -2.828
C 1.358 2.274 1.639
C -0.284 0.664 -1.951
H -2.534 -0.430 1.376
H -1.716 -1.058 -3.286
O 0.036 -1.702 -2.914
H 1.550 -0.023 2.538
O -2.650 1.432 -1.587
H -0.623 -1.169 2.773
H 1.928 4.280 1.145
C 1.614 3.371 0.634
F -0.909 0.799 3.039
C 1.205 -1.273 0.831
H -0.010 1.248 -1.076
H 0.562 2.549 2.331
H 1.269 -3.395 -0.888
H 0.709 3.591 0.070
S 0.603 -0.857 -1.880
H -1.751 -2.138 0.198
N -1.204 -1.305 0.051
H -0.447 -3.438 -1.289
H 1.279 -2.135 1.498
C 0.861 -0.065 1.688
H 2.260 2.062 2.221
B -1.849 0.503 -2.182
C -0.558 -0.246 2.192
H -1.499 0.723 0.558
O 2.020 -0.624 -1.912
H 0.083 -3.674 0.397
O 0.996 1.104 0.910
C 0.172 -1.641 -0.250
C 0.273 -3.137 -0.533
O -2.390 -0.422 -3.008
H -3.569 1.304 -1.835
H 2.394 3.071 -0.063
C -1.519 -0.261 1.024

CCO[C@@H]1C[C@](C)(S(=O)(=O)CB(O)O)NC[C@H]1F, C9H19BFNO5S

Rotational constants (GHz): 0.742, 0.193, 0.182

37
CCO[C@@H]1C[C@](C)(S(=O)(=O)CB(O)O)NC[C@H]1F C9H19BFNO5S
C -2.231 0.240 -0.352
C 0.541 1.149 -1.228
C 0.706 3.554 0.768
H -0.323 -1.618 -1.185
C -0.537 -1.600 -0.108
O 1.254 4.991 -1.210
H 0.205 -0.707 1.679
H -2.265 -1.349 1.124
F -2.810 -2.020 -0.688
C -1.987 -1.198 0.079
O -0.252 -2.861 0.452
H 0.216 2.139 -1.544
H -2.079 0.317 -1.429
B 1.715 4.027 -0.370
H 3.144 2.841 0.139
H 0.870 4.158 1.665
H -0.341 3.658 0.489
O 2.329 1.581 1.307
H -0.556 -5.357 1.215
H -3.266 0.511 -0.153
N -1.359 1.185 0.336
C -0.002 -5.208 0.290
H -0.149 -6.080 -0.345
C 0.368 -0.599 0.605
H 1.408 -0.848 0.403
H 1.928 5.268 -1.835
H -1.575 1.181 1.329
H 1.056 -5.125 0.532
C -0.483 -3.966 -0.416
H 0.072 -3.809 -1.348
O 0.237 1.768 2.621
H -1.542 -4.040 -0.662
H 0.132 0.428 -1.933
C 0.053 0.843 0.182
S 0.922 1.908 1.366
H 1.626 1.084 -1.278
O 2.974 3.554 -0.494

CCO[C@@H]1C[C@@H](C#N)[C@@H](C)C1, C9H15NO

Rotational constants (GHz): 2.383, 0.587, 0.526

26
CCO[C@@H]1C[C@@H](C#N)[C@@H](C)C1 C9H15NO
C -1.923 2.205 0.542
H 1.357 -2.869 0.575
H -2.882 1.921 0.109
H -1.979 -0.496 -0.052
H 0.140 1.617 0.474
C 2.802 -1.792 1.764
H -0.100 2.240 -1.825
H -2.005 2.129 1.626
O 1.346 -0.856 0.150
H 2.886 -0.836 2.278
N -2.888 1.140 -2.750
H 1.324 0.349 -1.825
H 0.652 -1.847 1.832
C -0.995 -0.179 0.305
C -0.592 1.326 -1.495
C 0.274 0.073 -1.760
H -0.923 -0.433 1.361
C 0.101 -0.842 -0.533
H 2.931 -2.591 2.492
C -0.811 1.310 0.032
C 1.456 -1.907 1.091
H 3.600 -1.857 1.028
C -1.872 1.235 -2.204
H -0.159 -1.865 -0.819
H -1.737 3.249 0.292
H -0.006 -0.423 -2.686